**Computed bond dissociation enthalpies (isolated molecules, 298.15 K, some bonds left out, ±0.6 kcal/mol)**

CC(=O)c1cc2cccc(C#N)c2[nH]1:

bond	radicals formed	bond dissociation enthalpy (kcal/mol)
C-C	methyl radical ([CH3]) + N#Cc1cccc2cc([C]=O)[nH]c12	88.2
C-C	acetyl radical (C[C]=O) + N#Cc1cccc2c[c][nH]c12	108.1
C-C	CC(=O)c1cc2ccc[c]c2[nH]1 + [C]#N	135.6
C-H	[CH2]C(=O)c1cc2cccc(C#N)c2[nH]1 + hydrogen atom ([H])	96.2
C-H	CC(=O)c1[c]c2cccc(C#N)c2[nH]1 + hydrogen atom ([H])	120.1
C-H	CC(=O)c1cc2[c]ccc(C#N)c2[nH]1 + hydrogen atom ([H])	113.6
C-H	CC(=O)c1cc2c[c]cc(C#N)c2[nH]1 + hydrogen atom ([H])	113.8
C-H	CC(=O)c1cc2cc[c]c(C#N)c2[nH]1 + hydrogen atom ([H])	114.8
N-H	CC(=O)C1=Cc2cccc(C#N)c2[N]1 + hydrogen atom ([H])	97.8

CSCC(=O)c1cccc(C(F)(F)F)c1:

bond	radicals formed	bond dissociation enthalpy (kcal/mol)
C-S	methyl radical ([CH3]) + O=C(C[S])c1cccc(C(F)(F)F)c1	75.4
C-S	C[S] + [CH2]C(=O)c1cccc(C(F)(F)F)c1	67.5
C-C	[CH2]SC + O=[C]c1cccc(C(F)(F)F)c1	77.3
C-C	CSC[C]=O + FC(F)(F)c1c[c]ccc1	98.4
C-C	CSCC(=O)c1c[c]ccc1 + F[C](F)F	110.0
C-F	CSCC(=O)c1cccc([C](F)F)c1 + fluorine atom ([F])	119.3
C-H	[CH2]SCC(=O)c1cccc(C(F)(F)F)c1 + hydrogen atom ([H])	94.6
C-H	CS[CH]C(=O)c1cccc(C(F)(F)F)c1 + hydrogen atom ([H])	83.6
C-H	CSCC(=O)c1[c]ccc(C(F)(F)F)c1 + hydrogen atom ([H])	112.2
C-H	CSCC(=O)c1c[c]cc(C(F)(F)F)c1 + hydrogen atom ([H])	113.4
C-H	CSCC(=O)c1cc[c]c(C(F)(F)F)c1 + hydrogen atom ([H])	114.3
C-H	CSCC(=O)c1[c]c(C(F)(F)F)ccc1 + hydrogen atom ([H])	112.9

Cc1ccc(C(=O)Cc2ccncc2)cc1:

bond	radicals formed	bond dissociation enthalpy (kcal/mol)
C-C	methyl radical ([CH3]) + O=C(Cc1ccncc1)c1cc[c]cc1	103.9
C-C	Cc1cc[c]cc1 + O=[C]Cc1ccncc1	99.4
C-C	Cc1ccc([C]=O)cc1 + [CH2]c1ccncc1	72.2
C-C	[CH2]C(=O)c1ccc(C)cc1 + [c]1ccncc1	96.7
C-H	[CH2]c1ccc(C(=O)Cc2ccncc2)cc1 + hydrogen atom ([H])	88.8
C-H	Cc1[c]cc(C(=O)Cc2ccncc2)cc1 + hydrogen atom ([H])	112.6
C-H	Cc1c[c]c(C(=O)Cc2ccncc2)cc1 + hydrogen atom ([H])	111.3
C-H	Cc1ccc(C(=O)[CH]c2ccncc2)cc1 + hydrogen atom ([H])	85.7
C-H	Cc1ccc(C(=O)Cc2[c]cncc2)cc1 + hydrogen atom ([H])	112.9
C-H	Cc1ccc(C(=O)Cc2c[c]ncc2)cc1 + hydrogen atom ([H])	107.1

(4-methoxyphenyl)cyclohexane (COc1ccc(C2CCCCC2)cc1):

bond	radicals formed	bond dissociation enthalpy (kcal/mol)
C-O	methyl radical ([CH3]) + [O]c1ccc(C2CCCCC2)cc1	63.4
C-O	methoxy radical (C[O]) + [c]1ccc(C2CCCCC2)cc1	101.6
C-C	COc1cc[c]cc1 + [CH]1CCCCC1	102.8
C-H	[CH2]Oc1ccc(C2CCCCC2)cc1 + hydrogen atom ([H])	97.4
C-H	COc1[c]cc(C2CCCCC2)cc1 + hydrogen atom ([H])	112.3
C-H	COc1c[c]c(C2CCCCC2)cc1 + hydrogen atom ([H])	111.8
C-H	COc1ccc([C]2CCCCC2)cc1 + hydrogen atom ([H])	88.4
C-H	COc1ccc(C2[CH]CCCC2)cc1 + hydrogen atom ([H])	98.9
C-H	COc1ccc(C2C[CH]CCC2)cc1 + hydrogen atom ([H])	98.9
C-H	COc1ccc(C2CC[CH]CC2)cc1 + hydrogen atom ([H])	99.0

CC(S)CN:

bond	radicals formed	bond dissociation enthalpy (kcal/mol)
C-C	methyl radical ([CH3]) + NC[CH]S	83.3
C-S	C[CH]CN + sulfanyl radical ([SH])	75.6
C-C	C[CH]S + [CH2]N	77.4
C-N	[CH2]C(C)S + amino radical ([NH2])	85.8
C-H	[CH2]C(S)CN + hydrogen atom ([H])	100.6
C-H	C[C](S)CN + hydrogen atom ([H])	92.2
S-H	CC([S])CN + hydrogen atom ([H])	87.7
C-H	CC(S)[CH]N + hydrogen atom ([H])	91.1
N-H	CC(S)C[NH] + hydrogen atom ([H])	99.9

C#Cc1cccc(CCN(C)C)c1:

bond	radicals formed	bond dissociation enthalpy (kcal/mol)
C-C	[C]#C + CN(C)CCc1c[c]ccc1	139.7
C-C	C#Cc1c[c]ccc1 + [CH2]CN(C)C	102.8
C-C	C#Cc1cccc([CH2])c1 + [CH2]N(C)C	69.3
C-N	C#Cc1cccc(C[CH2])c1 + C[N]C	79.6
C-N	C#Cc1cccc(CC[N]C)c1 + methyl radical ([CH3])	77.8
C-H	[C]#Cc1cccc(CCN(C)C)c1 + hydrogen atom ([H])	130.5
C-H	C#Cc1[c]ccc(CCN(C)C)c1 + hydrogen atom ([H])	114.2
C-H	C#Cc1c[c]cc(CCN(C)C)c1 + hydrogen atom ([H])	112.8
C-H	C#Cc1cc[c]c(CCN(C)C)c1 + hydrogen atom ([H])	112.9
C-H	C#Cc1cccc([CH]CN(C)C)c1 + hydrogen atom ([H])	88.1
C-H	C#Cc1cccc(C[CH]N(C)C)c1 + hydrogen atom ([H])	92.2
C-H	C#Cc1cccc(CCN([CH2])C)c1 + hydrogen atom ([H])	92.0
C-H	C#Cc1[c]c(CCN(C)C)ccc1 + hydrogen atom ([H])	113.8

O=C(O)CNc1cccc(C(F)(F)F)c1:

bond	radicals formed	bond dissociation enthalpy (kcal/mol)
C-O	O=[C]CNc1cccc(C(F)(F)F)c1 + hydroxyl radical ([OH])	111.0
C-C	O=[C]O + [CH2]Nc1cccc(C(F)(F)F)c1	84.0
C-N	[CH2]C(=O)O + [NH]c1cccc(C(F)(F)F)c1	70.8
C-N	[NH]CC(=O)O + FC(F)(F)c1c[c]ccc1	101.9
C-C	O=C(O)CNc1c[c]ccc1 + F[C](F)F	110.8
C-F	O=C(O)CNc1cccc([C](F)F)c1 + fluorine atom ([F])	119.5
C-H	O=C(O)[CH]Nc1cccc(C(F)(F)F)c1 + hydrogen atom ([H])	79.5
N-H	O=C(O)C[N]c1cccc(C(F)(F)F)c1 + hydrogen atom ([H])	92.4
C-H	O=C(O)CNc1[c]ccc(C(F)(F)F)c1 + hydrogen atom ([H])	113.4
C-H	O=C(O)CNc1c[c]cc(C(F)(F)F)c1 + hydrogen atom ([H])	113.1
C-H	O=C(O)CNc1cc[c]c(C(F)(F)F)c1 + hydrogen atom ([H])	115.3
C-H	O=C(O)CNc1[c]c(C(F)(F)F)ccc1 + hydrogen atom ([H])	114.2